## Enthalpies of isomers (calculated, isolated molecules, 298.15 K)

### C16H27NOS2 (±0.3 kcal/mol)

isomer,relative enthalpy (kcal/mol)
C1CS[C@@H]2C[C@@H](OC[C@H]3CCC[C@H]4NCS[C@H]34)C[C@H]2C1,0.0
C1CS[C@@H]2C[C@@H](OC[C@@H]3CCC[C@H]4NCS[C@H]34)C[C@H]2C1,2.9
C1CS[C@@H]2C[C@@H](OC[C@@H]3CCC[C@@H]4NCS[C@H]34)C[C@@H]2C1,3.6
C1CS[C@@H]2C[C@@H](OC[C@H]3CCC[C@H]4NCS[C@@H]34)C[C@@H]2C1,4.8

### C6H10OSi (±0.18 kcal/mol)

isomer,relative enthalpy (kcal/mol)
C=C([SiH3])/C=C/C(C)=O,0.0
C=C([SiH3])/C=C\C(C)=O,3.5

### C6H12BO4P (±0.5 kcal/mol)

isomer,relative enthalpy (kcal/mol)
CP(C)/C(O)=C/C(=O)CB(O)O,0.0
CP(C)/C=C\C(=O)OCB(O)O,9.6
CP(C)C(=O)CCC(=O)B(O)O,11.1
CP(C)[C@@H](O)/C=C/C(=O)B(O)O,24.8

### C6H13FO2S (±0.5 kcal/mol)

isomer,relative enthalpy (kcal/mol)
CS(=O)(=O)CCCCCF,0.0
CC(C)C[C@@H](F)S(C)(=O)=O,0.1
COC(CF)(CSC)OC,16.8

### C10H13NOS (±0.2 kcal/mol)

isomer,relative enthalpy (kcal/mol)
C=C[C@@H](NC(C)=O)S/C=C\C#CC,0.0
C=C[C@@H](NC(C)=O)S/C=C/C#CC,0.0

### C10H13N (±0.2 kcal/mol)

isomer,relative enthalpy (kcal/mol)
N/C=C\CCc1ccccc1,0.0
N/C=C/CCc1ccccc1,1.9

### C8H7ClN6OS (±0.3 kcal/mol)

isomer,relative enthalpy (kcal/mol)
C[C@@H](c1nnsn1)c1c(/C=N/O)cnnc1Cl,0.0
C[C@@H](c1nnsn1)c1c(/C=N\O)cnnc1Cl,1.9

### C12H10N8O3 (±1 kcal/mol)

isomer,relative enthalpy (kcal/mol)
NC(=O)c1ccccc1OC(=O)c1n[nH]c(Cc2nnn[nH]2)n1,0.0
CC(=O)NCC(=O)c1c(Oc2nn[nH]n2)cnc2cnncc12,45.8
CC(=O)c1cnnc(Cc2nncnc2COc2conn2)n1,99.0